Conformers, computed (gas phase, atoms numbered as in the SMILES, hydrogens last, machine-learned potential, ±0.4 kJ/mol):

C[C@@H](Oc1cc(NN)c(/C=N/c2ccoc2)[nH]1)N(C)C:

conformer,shape,energy above the lowest (kJ/mol)
1,C1-C2-O3-C4 -84°; C2-O3-C4-C5 2°; C5-C6-N7-N8 28°; C6-N7-N8-H27 -147°; C6-C9-C10-N11 -3°; hydrogen bond N7-H···N11 2.14 Å,0.0
2,C1-C2-O3-C4 -84°; C2-O3-C4-C5 2°; C5-C6-N7-N8 26°; C6-N7-N8-H27 35°; C6-C9-C10-N11 -1°; hydrogen bond N7-H···N11 2.18 Å,4.5
3,C1-C2-O3-C4 -163°; C2-O3-C4-C5 148°; C5-C6-N7-N8 -30°; C6-N7-N8-H27 86°; C6-C9-C10-N11 178°; hydrogen bond N17-H···N18 2.18 Å,5.4
4,C1-C2-O3-C4 -162°; C2-O3-C4-C5 146°; C5-C6-N7-N8 152°; C6-N7-N8-H27 90°; C6-C9-C10-N11 179°; hydrogen bond N17-H···N18 2.19 Å,7.2
5,C1-C2-O3-C4 -162°; C2-O3-C4-C5 -9°; C5-C6-N7-N8 -25°; C6-N7-N8-H27 83°; C6-C9-C10-N11 2°; hydrogen bond N7-H···N11 2.18 Å,9.4

C[C@@H](Oc1cc(NN)c(/C=N\c2ccoc2)[nH]1)N(C)C:

conformer,shape,energy above the lowest (kJ/mol)
1,C1-C2-O3-C4 -165°; C2-O3-C4-C5 149°; C5-C6-N7-N8 25°; C6-N7-N8-H27 33°; C6-C9-C10-N11 -180°; hydrogen bond N17-H···N18 2.14 Å,0.0
2,C1-C2-O3-C4 59°; C2-O3-C4-C5 -148°; C5-C6-N7-N8 24°; C6-N7-N8-H27 33°; C6-C9-C10-N11 177°; hydrogen bond N17-H···N18 2.14 Å,2.4
3,C1-C2-O3-C4 -88°; C2-O3-C4-C5 11°; C5-C6-N7-N8 148°; C6-N7-N8-H27 -86°; C6-C9-C10-N11 -175°,15.1
4,C1-C2-O3-C4 -136°; C2-O3-C4-C5 16°; C5-C6-N7-N8 149°; C6-N7-N8-H27 156°; C6-C9-C10-N11 -175°,17.3

C[C@@H](Oc1cc(S(N)(=O)=O)[nH]n1)[N+](=O)[O-]:

conformer,shape,energy above the lowest (kJ/mol)
1,C1-C2-O3-C4 -171°; C2-O3-C4-C5 -178°; C5-C6-S7-N8 78°; C6-S7-N8-H21 -70°; C1-C2-N13-O14 -100°,0.0
2,C1-C2-O3-C4 -171°; C2-O3-C4-C5 -179°; C5-C6-S7-N8 77°; C6-S7-N8-H21 110°; C1-C2-N13-O14 -100°,1.6
3,C1-C2-O3-C4 -172°; C2-O3-C4-C5 -175°; C5-C6-S7-N8 -78°; C6-S7-N8-H21 70°; C1-C2-N13-O14 -101°,2.8
4,C1-C2-O3-C4 -171°; C2-O3-C4-C5 -175°; C5-C6-S7-N8 138°; C6-S7-N8-H21 -93°; C1-C2-N13-O14 -101°,7.0

C[C@@H](Oc1cc[nH]n1)[N+](=O)[O-]:

conformer,shape,energy above the lowest (kJ/mol)
1,C1-C2-O3-C4 -171°; C2-O3-C4-C5 -178°; C1-C2-N9-O10 79°,0.0
2,C1-C2-O3-C4 -90°; C2-O3-C4-C5 -175°; C1-C2-N9-O10 79°,14.3
3,C1-C2-O3-C4 63°; C2-O3-C4-C5 -178°; C1-C2-N9-O10 -154°,17.5
4,C1-C2-O3-C4 31°; C2-O3-C4-C5 93°; C1-C2-N9-O10 -106°,18.5